Distorted molecules, computed positions (Å), displacements from the relaxed shape (Å), forces (meV/Å, ±9) and work on the way back, half of force times distance (meV). Atoms in the order of the SMILES, hydrogens last

# OC/C=C\c1ccc(C(F)(F)F)cc1

atom x y z dx dy dz Fx Fy Fz work
O1 -2.458 0.987 -2.475 -0.153 -0.027 0.012 2220 2934 219 208
C2 -1.257 1.992 -2.251 -0.009 0.087 -0.128 -862 -10054 6982 880
C3 -0.011 1.303 -2.644 -0.115 -0.127 -0.079 3090 3027 -3187 244
C4 0.954 0.734 -1.909 0.028 0.102 -0.042 -234 -4008 1979 249
C5 0.678 -0.098 -0.518 -0.001 -0.130 0.030 5999 4877 -4081 381
C6 -0.524 -0.320 -0.074 0.065 0.077 0.064 -8729 -3262 -988 441
C7 -0.830 -0.997 1.072 -0.063 -0.034 -0.045 10833 1986 630 389
C8 0.503 -1.183 2.067 0.185 -0.069 0.094 -2071 1805 -3791 432
C9 0.205 -1.753 3.378 0.104 -0.064 0.038 -1486 -159 1053 52
F10 -0.396 -0.710 4.269 -0.027 0.058 0.074 2529 -2811 -1599 175
F11 1.428 -2.363 3.786 0.199 -0.193 -0.085 -3383 1166 750 481
F12 -0.883 -2.664 3.332 -0.093 0.023 0.008 2934 1243 410 120
C13 1.798 -0.750 1.682 0.211 -0.040 0.107 -23437 4762 -19866 3631
C14 1.807 -0.122 0.232 0.045 0.030 -0.085 2401 -3145 4801 197
H15 -2.138 0.906 -3.357 0.123 0.037 0.077 -887 -1234 -1606 139
H16 -1.335 2.130 -1.087 -0.042 0.153 -0.048 590 -939 -1642 45
H17 -1.359 2.898 -2.412 0.080 0.000 0.122 -1464 8211 -3601 278
H18 0.511 1.736 -3.686 0.060 -0.046 -0.157 -1721 -1153 2418 215
H19 1.970 0.411 -2.304 0.070 -0.007 -0.011 -1498 892 206 57
H20 -1.401 -0.383 -0.909 0.027 -0.069 -0.095 1917 893 2078 104
H21 -1.590 -1.228 1.593 0.157 0.074 0.170 -6053 -1645 2548 319
H22 2.373 -0.888 2.200 -0.057 -0.048 -0.036 20138 -4059 16583 775
H23 2.846 -0.062 -0.127 0.096 -0.215 -0.128 -824 676 -298 93

Sum of the work: 9906 meV. Energy above the relaxed shape: 9698 meV

# C=CO[C@H](/C=C/c1ccc(C(F)(F)F)cc1)SC

atom x y z dx dy dz Fx Fy Fz work
C1 5.100 1.608 0.438 0.014 0.018 0.005 -1210 -293 6 11
C2 3.902 2.088 0.088 -0.003 0.004 0.015 -963 -339 -111 0
O3 2.641 1.491 0.205 -0.033 -0.025 0.001 1674 859 52 38
C4 2.629 0.201 0.713 0.021 -0.005 0.002 -1306 -216 272 13
C5 1.287 -0.397 0.334 -0.016 0.008 0.011 831 73 -140 7
C6 0.323 0.274 -0.314 0.014 0.020 -0.034 -680 -2021 762 38
C7 -1.009 -0.289 -0.657 -0.014 0.022 -0.011 976 -1151 277 21
C8 -2.020 0.543 -1.080 -0.022 -0.014 0.009 1647 3693 234 43
C9 -3.248 0.128 -1.420 0.004 0.045 0.023 -2029 -3332 -723 87
C10 -3.523 -1.288 -1.398 -0.003 -0.009 -0.036 827 1336 832 22
C11 -4.891 -1.762 -1.805 -0.021 0.013 -0.026 904 -1270 1105 32
F12 -5.855 -1.073 -1.198 0.000 0.009 -0.006 -151 -59 -182 0
F13 -5.048 -1.650 -3.111 0.008 0.002 -0.009 -456 -167 -377 0
F14 -5.061 -3.095 -1.451 -0.005 -0.032 0.025 -38 1462 -631 31
C15 -2.518 -2.157 -0.919 0.017 0.003 0.010 -2249 -485 -963 25
C16 -1.297 -1.668 -0.588 -0.014 0.009 -0.012 1389 706 444 9
S17 2.853 0.118 2.537 0.022 -0.008 0.017 -430 154 -173 7
C18 1.390 1.081 3.030 0.006 0.011 -0.002 -792 -1135 207 9
H19 5.952 2.203 0.218 -0.013 0.024 -0.010 520 263 -49 0
H20 5.205 0.654 0.931 -0.010 0.007 -0.010 192 121 -7 1
H21 3.729 3.033 -0.396 -0.080 -0.019 0.001 336 215 -5 15
H22 3.452 -0.378 0.313 0.020 0.016 -0.002 180 -307 -164 0
H23 1.224 -1.432 0.622 0.023 0.012 0.011 -340 -211 10 5
H24 0.481 1.282 -0.510 0.024 -0.017 0.011 178 1600 -484 14
H25 -1.782 1.662 -1.119 0.008 0.045 0.034 -416 -1662 24 39
H26 -4.041 0.755 -1.765 -0.021 -0.011 0.015 -132 592 -45 2
H27 -2.751 -3.227 -0.862 -0.007 -0.010 0.010 252 507 10 3
H28 -0.540 -2.369 -0.268 -0.014 0.007 -0.016 100 62 41 1
H29 1.411 2.030 2.537 0.030 -0.011 -0.006 -24 506 -311 2
H30 1.497 1.243 4.105 0.019 0.033 0.000 -107 -84 -188 2
H31 0.410 0.550 2.810 -0.053 0.013 -0.002 1312 583 277 31

Sum of the work: 510 meV. Energy above the relaxed shape: 518 meV